Distorted molecules: computed positions (Å), relaxed positions (Å), forces (meV/Å, ±9) and work on the way back, half of force times distance (meV); atoms in the order of the SMILES, hydrogens last

C#C/C=C/C=N\c1ccc(C)cc1:

24
positions, relaxed positions, forces, work
C 2.802 -3.387 -2.779 2.859 -3.434 -2.652 4554 -908 -244 136
C 1.699 -3.153 -2.392 1.698 -3.208 -2.411 -437 -4 -954 9
C 0.346 -2.855 -2.266 0.323 -2.960 -2.150 1945 -12270 -9856 50
C -0.044 -2.135 -1.436 -0.114 -2.002 -1.312 -7671 13111 13230 1961
C -1.523 -1.768 -1.105 -1.543 -1.819 -1.086 -3401 -858 -1771 39
N -2.146 -0.799 -0.369 -2.119 -0.930 -0.367 2006 -5149 -4198 360
C -1.271 0.096 0.155 -1.356 0.091 0.240 -2389 -328 5732 346
C -1.438 0.222 1.595 -1.445 0.265 1.619 400 712 1871 36
C -0.686 1.275 2.251 -0.737 1.288 2.238 -2054 -2767 2076 21
C 0.053 2.136 1.527 0.043 2.179 1.504 1933 2604 -1296 61
C 0.808 3.294 2.274 0.786 3.301 2.172 -2427 -327 -1044 79
C 0.117 2.047 0.105 0.097 2.014 0.119 -1223 -1581 1520 49
C -0.609 0.997 -0.551 -0.589 0.984 -0.511 3027 3580 4361 94
H 3.917 -3.604 -2.878 3.883 -3.626 -2.859 -2469 457 48 37
H -0.444 -3.708 -2.700 -0.395 -3.582 -2.671 1994 2510 457 214
H 0.474 -1.437 -0.733 0.589 -1.371 -0.786 843 -943 -1053 45
H -2.267 -2.475 -1.789 -2.193 -2.548 -1.566 1550 1673 2080 228
H -2.175 -0.440 2.298 -2.064 -0.408 2.194 1963 1458 -2346 254
H -0.664 1.413 3.414 -0.801 1.399 3.313 -398 -511 -2372 151
H 0.292 4.263 2.059 0.359 4.268 1.903 768 -655 -216 41
H 1.813 3.256 1.958 1.833 3.312 1.873 1165 486 -220 35
H 0.731 3.208 3.345 0.745 3.207 3.255 125 -451 360 -15
H 0.706 2.752 -0.428 0.686 2.701 -0.477 242 416 -524 0
H -0.626 0.977 -1.517 -0.546 0.875 -1.586 -43 -252 -5644 206

Sum of the work: 4437 meV. Energy above the relaxed shape: 4406 meV

C=C(C)CC(=O)/N=C\C#N:

18
positions, relaxed positions, forces, work
C -0.768 -0.105 1.751 -0.810 -0.089 1.764 -8247 -4444 7280 185
C -0.086 0.488 0.945 -0.016 0.598 0.940 7434 6844 -6782 654
C -0.347 1.856 0.235 -0.435 1.871 0.272 -5655 -2217 -929 215
C 1.704 0.108 0.524 1.370 0.096 0.606 -8450 -6638 1241 1502
C 1.120 -0.460 -0.895 1.377 -0.465 -0.797 9756 3452 -2057 1144
O 1.782 0.194 -1.931 1.784 0.108 -1.774 -4749 -3376 4257 475
N 0.862 -1.863 -0.983 0.898 -1.798 -0.874 680 2073 111 86
C -0.310 -2.126 -1.364 -0.262 -2.045 -1.324 1056 11776 1386 530
C -1.223 -0.878 -1.521 -1.205 -1.037 -1.760 -2258 -2223 -2353 438
N -2.109 -0.273 -2.041 -1.983 -0.252 -2.107 2247 -947 1628 78
H -0.588 -0.977 2.401 -0.476 -1.003 2.237 699 343 -784 99
H -1.902 0.210 2.024 -1.809 0.257 1.990 2559 -227 -1008 131
H 0.227 2.622 0.577 0.213 2.693 0.584 1543 2004 1676 66
H -1.645 2.186 0.392 -1.463 2.122 0.519 4001 -929 -451 365
H -0.157 1.885 -0.862 -0.351 1.792 -0.813 -345 -631 713 80
H 2.077 1.053 0.631 2.093 0.911 0.630 1570 1848 -95 -119
H 1.609 -0.808 1.404 1.668 -0.684 1.304 1465 2779 -2636 347
H -0.463 -3.023 -1.416 -0.595 -3.073 -1.402 -3305 -9489 -1196 447

Sum of the work: 6722 meV. Energy above the relaxed shape: 7458 meV

C=CCOP(=O)(OC)OC:

21
positions, relaxed positions, forces, work
C -2.439 2.270 -0.918 -2.438 2.210 -0.949 2818 2721 -7061 29
C -2.572 1.506 0.066 -2.576 1.568 0.206 -2787 -465 8299 572
C -1.555 0.576 0.687 -1.651 0.517 0.718 -12153 -429 6315 694
O -0.610 0.421 -0.013 -0.578 0.321 -0.210 11499 -2642 -9151 1217
P 0.776 -0.516 0.168 0.660 -0.534 0.247 -5977 6186 11248 735
O 1.079 -0.159 1.617 1.140 -0.276 1.600 1153 -1192 -2977 130
O 1.632 -0.320 -0.944 1.698 -0.276 -0.903 5936 4167 -4957 186
C 2.491 1.056 -0.814 2.502 0.911 -0.830 -2829 -2388 -8635 227
O 0.200 -1.811 -0.119 0.184 -2.002 -0.040 -679 -8518 1715 887
C 1.141 -2.917 0.592 0.995 -3.083 0.441 -3858 -2820 -18308 1898
H -1.498 2.107 -1.657 -1.614 1.994 -1.611 -2017 233 1834 146
H -3.087 3.045 -1.342 -3.152 2.962 -1.250 -86 -486 716 56
H -3.459 1.786 0.972 -3.410 1.790 0.863 2213 -1025 -2939 212
H -2.428 -0.381 0.825 -2.185 -0.428 0.842 2529 1298 -119 276
H -1.329 0.862 1.710 -1.237 0.801 1.687 -231 236 484 -23
H 1.693 1.845 -1.175 1.892 1.784 -1.053 2093 -1431 874 305
H 2.804 1.101 0.116 2.939 1.006 0.161 1661 363 4347 193
H 3.231 0.653 -1.683 3.278 0.803 -1.579 -1304 2054 2423 249
H 0.483 -4.051 0.183 0.409 -3.987 0.315 1494 3422 1467 151
H 1.946 -3.106 -0.255 1.909 -3.150 -0.146 -962 1040 2598 137
H 1.258 -3.073 1.462 1.236 -2.930 1.491 1488 -323 11827 132

Sum of the work: 8409 meV. Energy above the relaxed shape: 8647 meV